Isomers, calculated (isolated molecules, 298.15 K, from a machine-learned potential, ±0.3 kcal/mol):

C12H20ClNS

isomer                                  ΔH relative to the lowest isomer listed (kcal/mol)
C#C[C@@H]1CC[C@@](Cl)(SC)C[C@@]1(CC)NC  0.0
C#C[C@@H]1CC[C@](Cl)(SC)C[C@@]1(CC)NC   0.2
C#C[C@@H]1CC[C@](Cl)(SC)C[C@]1(CC)NC    0.6
C#C[C@@H]1CC[C@@](Cl)(SC)C[C@]1(CC)NC   1.0

C8H8B2N2O4S2

isomer                           ΔH relative to the lowest isomer listed (kcal/mol)
OB(O)OB(O)/C(=C/c1ccns1)c1ccsn1  0.0
OB(O)OB(O)/C(=C\c1ccns1)c1ccsn1  4.6

C10H19F3N4

isomer                                            ΔH relative to the lowest isomer listed (kcal/mol)
C[C@@H](N[C@@]12CCN[C@]1([C@@H](N)CN)C2)C(F)(F)F  0.0
C[C@@H](N[C@@]12CCN[C@]1([C@H](N)CN)C2)C(F)(F)F   0.2

C18H22N4O2

isomer                                                 ΔH relative to the lowest isomer listed (kcal/mol)
CC[C@@H]1C[C@H]1[C@@](C)(OCc1cc(/C=N/O)ccn1)c1cncnc1   0.0
CC[C@@H]1C[C@H]1[C@@](C)(OCc1cc(/C=N\O)ccn1)c1cncnc1   2.4
CC[C@@H]1C[C@@H]1[C@](C)(OCc1cc(/C=N/O)ccn1)c1cncnc1   4.0
CC[C@@H]1C[C@@H]1[C@@](C)(OCc1cc(/C=N\O)ccn1)c1cncnc1  6.1

C17H20N2O2S2

isomer                                                      ΔH relative to the lowest isomer listed (kcal/mol)
CN[C@@H]1NC[C@@]2(C#Cc3cccc(C(=O)O)c3)[C@H](SC)CS[C@@H]12   0.0
CN[C@@H]1NC[C@@]2(C#Cc3cccc(C(=O)O)c3)[C@@H]1SC[C@H]2SC     0.3
CN[C@@H]1NC[C@@]2(C#Cc3cccc(C(=O)O)c3)[C@@H](SC)CS[C@@H]12  1.3
CN[C@@H]1NC[C@@]2(C#Cc3cccc(C(=O)O)c3)[C@@H](SC)CS[C@H]12   11.6

C7H13NO3

isomer                      ΔH relative to the lowest isomer listed (kcal/mol)
CO[C@@H]1[C@H](O)CCCN1C=O   0.0
CO[C@@H]1[C@@H](O)CCCN1C=O  2.7

C7H11ClO3

isomer                       ΔH relative to the lowest isomer listed (kcal/mol)
COC[C@@H]1COC(=O)[C@H]1CCl   0.0
COC[C@@H]1COC(=O)[C@@H]1CCl  0.2

C9H13F3

isomer                         ΔH relative to the lowest isomer listed (kcal/mol)
C=C[C@@H]1CCCC[C@H]1C(F)(F)F   0.0
C=C[C@@H]1CCCC[C@@H]1C(F)(F)F  1.1